## Calculated enthalpies of homolysis (isolated molecules, 298.15 K, ±0.5 kcal/mol)

### CC(C)(C#N)CC=O

bond: radicals formed | enthalpy of homolysis (kcal/mol)
- C-C: C[C](C)C#N + [CH2]C=O | 70.8
- C-C: methyl radical, [CH3] + C[C](C#N)CC=O | 79.8
- C-C: [CH2]C(C)(C)C#N + formyl radical, [CH]=O | 83.4
- C-H: CC(C)(C#N)C[C]=O + hydrogen atom, [H] | 89.3
- C-H: CC(C)(C#N)[CH]C=O + hydrogen atom, [H] | 92.6
- C-H: [CH2]C(C)(C#N)CC=O + hydrogen atom, [H] | 103.3
- C-C: C[C](C)CC=O + [C]#N | 115.8

### CC(C)(C#N)CCN

- C-C: methyl radical, [CH3] + C[C](C#N)CCN | 78.9
- C-C: C[C](C)C#N + [CH2]CN | 79.3
- C-C: [CH2]C(C)(C)C#N + [CH2]N | 83.6
- C-N: [CH2]CC(C)(C)C#N + amino radical, [NH2] | 85.0
- C-H: CC(C)(C#N)C[CH]N + hydrogen atom, [H] | 90.1
- N-H: CC(C)(C#N)CC[NH] + hydrogen atom, [H] | 99.8
- C-H: CC(C)(C#N)[CH]CN + hydrogen atom, [H] | 100.2
- C-H: [CH2]C(C)(C#N)CCN + hydrogen atom, [H] | 103.2
- C-C: C[C](C)CCN + [C]#N | 118.2

### CC(C)(C#N)CCO

- C-C: C[C](C)C#N + [CH2]CO | 79.2
- C-C: methyl radical, [CH3] + C[C](C#N)CCO | 79.4
- C-C: [CH2]C(C)(C)C#N + [CH2]O | 87.8
- C-O: [CH2]CC(C)(C)C#N + hydroxyl radical, [OH] | 93.6
- C-H: CC(C)(C#N)C[CH]O + hydrogen atom, [H] | 93.6
- C-H: CC(C)(C#N)[CH]CO + hydrogen atom, [H] | 100.5
- C-H: [CH2]C(C)(C#N)CCO + hydrogen atom, [H] | 103.1
- O-H: CC(C)(C#N)CC[O] + hydrogen atom, [H] | 105.2
- C-C: C[C](C)CCO + [C]#N | 118.2

### CC(C)(C#N)CF

- C-C: C[C](C)C#N + [CH2]F | 80.7
- C-C: methyl radical, [CH3] + C[C](C#N)CF | 81.9
- C-H: CC(C)(C#N)[CH]F + hydrogen atom, [H] | 101.3
- C-H: [CH2]C(C)(C#N)CF + hydrogen atom, [H] | 103.7
- C-F: [CH2]C(C)(C)C#N + fluorine atom, [F] | 113.4
- C-C: C[C](C)CF + [C]#N | 116.9

### CC(C)(C#N)CN

- C-C: C[C](C)C#N + [CH2]N | 73.2
- C-C: methyl radical, [CH3] + C[C](C#N)CN | 80.9
- C-N: [CH2]C(C)(C)C#N + amino radical, [NH2] | 88.3
- C-H: CC(C)(C#N)[CH]N + hydrogen atom, [H] | 93.9
- N-H: CC(C)(C#N)C[NH] + hydrogen atom, [H] | 100.2
- C-H: [CH2]C(C)(C#N)CN + hydrogen atom, [H] | 103.1
- C-C: C[C](C)CN + [C]#N | 119.4

### CC(C)(C#N)CO

- C-C: C[C](C)C#N + [CH2]O | 77.4
- C-C: methyl radical, [CH3] + C[C](C#N)CO | 82.4
- C-O: [CH2]C(C)(C)C#N + hydroxyl radical, [OH] | 96.7
- C-H: CC(C)(C#N)[CH]O + hydrogen atom, [H] | 97.2
- C-H: [CH2]C(C)(C#N)CO + hydrogen atom, [H] | 103.2
- O-H: CC(C)(C#N)C[O] + hydrogen atom, [H] | 106.0
- C-C: C[C](C)CO + [C]#N | 119.1

### CC(C)(C#N)CS(C)(=O)=O

- C-S: [CH2]C(C)(C)C#N + C[S](=O)=O | 70.7
- C-S: CC(C)(C#N)C[S](=O)=O + methyl radical, [CH3] | 73.0
- C-C: methyl radical, [CH3] + C[C](C#N)CS(C)(=O)=O | 77.2
- C-C: C[C](C)C#N + [CH2]S(C)(=O)=O | 79.5
- C-H: CC(C)(C#N)[CH]S(C)(=O)=O + hydrogen atom, [H] | 101.9
- C-H: [CH2]C(C)(C#N)CS(C)(=O)=O + hydrogen atom, [H] | 103.7
- C-H: [CH2]S(=O)(=O)CC(C)(C)C#N + hydrogen atom, [H] | 104.7
- C-C: C[C](C)CS(C)(=O)=O + [C]#N | 113.0

### CC(C)(C#N)Cc1ccccc1

- C-C: C[C](C)C#N + benzyl radical, [CH2]c1ccccc1 | 67.8
- C-C: methyl radical, [CH3] + C[C](C#N)Cc1ccccc1 | 80.5
- C-H: CC(C)(C#N)[CH]c1ccccc1 + hydrogen atom, [H] | 93.1
- C-H: [CH2]C(C)(C#N)Cc1ccccc1 + hydrogen atom, [H] | 103.6
- C-C: [CH2]C(C)(C)C#N + phenyl radical, [c]1ccccc1 | 104.8
- C-H: CC(C)(C#N)Cc1[c]cccc1 + hydrogen atom, [H] | 112.4
- C-H: CC(C)(C#N)Cc1c[c]ccc1 + hydrogen atom, [H] | 112.7
- C-H: CC(C)(C#N)Cc1cc[c]cc1 + hydrogen atom, [H] | 112.9
- C-C: C[C](C)Cc1ccccc1 + [C]#N | 118.1